**Computed electron affinities of radicals (gas phase, 298.15 K, machine-learned potential, ±0.5 kcal/mol)**

radical: anion | electron affinity (kcal/mol)
CCC1CCN([N]C(C)=O)C(=O)C1: CCC1CCN([N-]C(C)=O)C(=O)C1 | 59.5
[CH2]C(=O)NN1CCC(CC)CC1=O: [CH2-]C(=O)NN1CCC(CC)CC1=O | 44.9
CCC1[CH]C(=O)N(NC(C)=O)CC1: CCC1[CH-]C(=O)N(NC(C)=O)CC1 | 45.2
[CH2]C(=O)NC(CC=O)OC(C)=O: [CH2-]C(=O)NC(CC=O)OC(C)=O | 46.0
CC(=O)[N]C(CC=O)OC(C)=O: CC(=O)[N-]C(CC=O)OC(C)=O | 76.9
CC(=O)NC([CH]C=O)OC(C)=O: CC(=O)NC([CH-]C=O)OC(C)=O | 66.5
[CH2]C(=O)OC(CC=O)NC(C)=O: [CH2-]C(=O)OC(CC=O)NC(C)=O | 56.5
[CH2]C(=O)[SiH2]OC[N+](=O)[O-]: [CH2-]C(=O)[SiH2]OC[N+](=O)[O-] | 62.8
COC(=O)[C]1CC(Br)CCC1=O: COC(=O)[C-]1CC(Br)CCC1=O | 64.7
COC(=O)C1CC(Br)C[CH]C1=O: COC(=O)C1CC(Br)C[CH-]C1=O | 52.6
CC(C)(C)c1cc([NH])nc(S)c1: CC(C)(C)c1cc([NH-])nc(S)c1 | 51.4
CC(C)(C)c1cc(N)nc([S])c1: CC(C)(C)c1cc(N)nc([S-])c1 | 56.6
NCCCC[O]: NCCCC[O-] | 48.8
CC(C[CH]C=O)Cc1ccccc1: CC(C[CH-]C=O)Cc1ccccc1 | 46.0
[CH2]C(=O)OCOC(=O)c1cccc(CC)c1: [CH2-]C(=O)OCOC(=O)c1cccc(CC)c1 | 49.9
CS[CH]C(=O)CC=O: CS[CH-]C(=O)CC=O | 52.2
CSCC(=O)[CH]C=O: CSCC(=O)[CH-]C=O | 69.1